Reaction enthalpies from bond strengths, computed (isolated molecules, 298.15 K, bond dissociation enthalpies in kJ/mol, ±2 kJ/mol)

CC(=O)ON=CCCO + hydrogen, [H][H] -> CCC=NOC(C)=O + water, O
Broken: C-O in CC(=O)ON=CCCO 405.9, H-H in hydrogen, [H][H] 435.4
Formed: C-H in CCC=NOC(C)=O 427.4, O-H in water, O 496.4
ΔH = 841.3 - 923.8 = -82.5 kJ/mol